# Computed geometry (gas phase, Å, at the energy minimum)

## CC(=O)CC[C@](O)(Br)C#N, C6H8BrNO2

Rotational constants (GHz): 1.728, 0.509, 0.445

18
CC(=O)CC[C@](O)(Br)C#N C6H8BrNO2
C 0.563 2.223 1.588
C -1.006 -2.538 -0.214
Br 0.182 -2.605 -2.717
C -0.498 -0.324 -1.172
C -0.619 0.494 0.111
H 0.196 0.156 -1.861
H -0.979 -0.120 0.943
C 0.006 -1.744 -0.927
N -1.836 -3.088 0.376
O 1.748 0.823 0.079
C 0.674 1.147 0.549
H 1.550 2.514 1.932
H -1.366 1.280 -0.014
O 1.183 -1.816 -0.234
H 1.653 -0.972 -0.350
H 0.055 3.087 1.157
H -0.044 1.878 2.425
H -1.463 -0.394 -1.669

## CC(=O)CCC(O)(C#N)C#N, C7H8N2O2

Rotational constants (GHz): 2.034, 0.688, 0.638

19
CC(=O)CCC(O)(C#N)C#N C7H8N2O2
H -1.055 1.704 3.050
C 0.484 0.835 -2.085
N -0.130 1.687 -2.569
C -1.462 0.960 2.374
H -1.663 -0.969 0.560
H 0.741 -1.721 0.105
H -2.321 1.361 1.837
C -0.405 0.501 1.413
C -0.885 -0.284 0.218
H -1.810 0.100 2.948
H -0.366 -1.720 -1.262
H -1.396 0.426 -0.440
H 1.859 0.500 0.273
N 2.238 -1.900 -3.139
O 2.239 0.256 -0.592
C 1.802 -1.156 -2.370
C 0.162 -1.078 -0.557
O 0.770 0.756 1.600
C 1.197 -0.256 -1.363

## CC(=O)CC[C@](O)(C#N)CN, C7H12N2O2

Rotational constants (GHz): 2.134, 0.538, 0.496

23
CC(=O)CC[C@](O)(C#N)CN C7H12N2O2
C 0.658 1.138 -0.371
O 1.001 -1.553 0.602
C -0.265 -1.160 0.131
H 0.921 -2.505 0.762
O -0.385 3.089 0.517
H 1.367 4.541 -0.566
C 1.586 3.495 -0.757
C -0.421 0.339 0.334
C -0.383 -1.487 -1.318
H -1.406 0.651 -0.012
N -0.507 -1.761 -2.435
C -1.348 -1.947 0.876
H -1.321 -3.756 -0.091
H 2.560 3.239 -0.339
H -1.472 -3.889 1.528
H -2.332 -1.684 0.478
H -0.379 0.529 1.407
H 1.641 3.314 -1.830
H 0.634 0.965 -1.451
H -1.300 -1.639 1.919
H 1.649 0.821 -0.041
N -1.021 -3.365 0.793
C 0.524 2.626 -0.136

## CC(=O)CC[C@](O)(C#N)CO, C7H11NO3

Rotational constants (GHz): 1.759, 0.718, 0.630

22
CC(=O)CC[C@](O)(C#N)CO C7H11NO3
H -0.121 0.053 -1.805
H 2.981 2.664 -0.640
H -3.142 -1.363 -0.772
H 0.330 1.077 1.458
H -1.426 -2.679 -1.598
C 1.616 1.086 -0.206
H 1.682 -0.006 1.596
C 0.913 0.338 0.900
C -1.853 0.716 0.210
H -2.525 -1.813 0.830
N -2.311 1.676 0.665
O -1.701 -2.854 -0.693
C -1.228 -0.520 -0.323
C -2.251 -1.654 -0.211
O -0.979 -0.393 -1.703
C 2.620 2.117 0.224
H 2.169 2.801 0.942
H -0.270 -1.355 1.398
H 3.455 1.626 0.725
C 0.040 -0.842 0.488
O 1.392 0.881 -1.384
H 0.611 -1.559 -0.101

## CC(=O)CC[C@](O)(C#N)N(C)C, C8H14N2O2

Rotational constants (GHz): 1.594, 0.582, 0.553

26
CC(=O)CC[C@](O)(C#N)N(C)C C8H14N2O2
H -2.082 -0.712 -2.054
H 0.192 1.654 1.271
H 3.873 -2.011 -0.621
H -3.264 0.204 -1.094
O 2.233 -0.302 -1.444
H 1.196 1.887 -0.140
H -1.183 0.079 1.947
H 0.660 -0.897 1.005
C -1.971 -0.083 1.214
N -2.203 3.053 -0.456
C 2.295 -0.617 -0.271
H -2.492 -1.000 1.481
C 1.342 -0.077 0.765
H 0.659 0.375 -1.887
H 2.854 -2.382 0.796
O -0.244 0.736 -1.895
H 4.023 -1.077 0.886
N -1.418 -0.245 -0.125
H 1.915 0.122 1.673
C -0.642 0.908 -0.571
C -1.498 2.141 -0.554
C -2.491 -0.576 -1.060
H -2.952 -1.505 -0.732
C 0.553 1.167 0.367
H -2.683 0.750 1.278
C 3.330 -1.590 0.219

## CC(=O)CC[C@](O)(C#N)OC(F)(F)F, C7H8F3NO3

Rotational constants (GHz): 1.347, 0.393, 0.347

22
CC(=O)CC[C@](O)(C#N)OC(F)(F)F C7H8F3NO3
C -0.668 0.778 -0.238
H 1.506 -0.172 0.066
O 1.184 -0.233 0.981
F 2.424 1.964 2.227
H -0.806 -1.599 -3.658
C -0.992 -0.491 -1.014
O 1.292 -0.605 -1.708
H 0.724 -2.443 -3.326
H -1.578 1.332 -0.020
C 0.154 -1.011 -1.854
C 0.042 0.519 1.088
H -1.841 -0.319 -1.677
C -0.184 -2.048 -2.883
C 1.159 1.977 2.631
F 1.017 1.033 3.555
H -0.012 1.426 -0.820
H -0.764 -2.851 -2.430
C -0.887 -0.190 2.009
H -1.306 -1.300 -0.346
N -1.679 -0.758 2.630
O 0.290 1.838 1.600
F 0.923 3.153 3.188